**Calculated electron affinities of radicals (isolated molecules, 298.15 K, machine-learned potential, ±2 kJ/mol)**

| radical | anion | electron affinity (kJ/mol) |
| --- | --- | --- |
| O=C(O)[C]1CC(O)CO1 | O=C(O)[C-]1CC(O)CO1 | 136 |
| [O]C1COC(C(=O)O)C1 | O=C(O)C1CC([O-])CO1 | 260 |
| [O]C(=O)C1CC(S)CO1 | O=C([O-])C1CC(S)CO1 | 366 |
| O=C(O)[C]1CC(S)CO1 | O=C(O)[C-]1CC(S)CO1 | 134 |
| O=C(O)C1CC([S])CO1 | O=C(O)C1CC([S-])CO1 | 269 |
| [O]C(=O)C1CCOC1 | O=C([O-])C1CCOC1 | 346 |
| O=C(O)[C]1CCOC1 | O=C(O)[C-]1CCOC1 | 167 |